Computed conformers (isolated molecules, atoms numbered as in the SMILES, hydrogens last, machine-learned potential, ±0.1 kcal/mol):

O=C1NC(=O)[C@H](c2cccs2)[C@@H]1CCO:

conformer	shape	energy above the lowest (kcal/mol)
1	C4-C6-C7-C8 132°; C6-C12-C13-C14 167°; C12-C13-C14-O15 82°; C13-C14-O15-H26 -54°; hydrogen bond O15-H···O1 1.87 Å	0.00
2	C4-C6-C7-C8 -61°; C6-C12-C13-C14 63°; C12-C13-C14-O15 54°; C13-C14-O15-H26 180°	0.63
3	C4-C6-C7-C8 131°; C6-C12-C13-C14 162°; C12-C13-C14-O15 -62°; C13-C14-O15-H26 171°	0.72
4	C4-C6-C7-C8 -7°; C6-C12-C13-C14 -74°; C12-C13-C14-O15 54°; C13-C14-O15-H26 59°	0.75
5	C4-C6-C7-C8 -12°; C6-C12-C13-C14 -60°; C12-C13-C14-O15 -57°; C13-C14-O15-H26 -54°	1.20

CC(=O)c1cc(O)cc(C(=O)Oc2cccc3nnccc23)c1:

conformer	shape	energy above the lowest (kcal/mol)
1	C1-C2-C4-C5 180°; C5-C6-O7-H28 -1°; C8-C9-C10-O11 -3°; C9-C10-O12-C13 178°; C10-O12-C13-C14 102°	0.00
2	C1-C2-C4-C5 -179°; C5-C6-O7-H28 -1°; C8-C9-C10-O11 2°; C9-C10-O12-C13 178°; C10-O12-C13-C14 58°	0.24
3	C1-C2-C4-C5 -178°; C5-C6-O7-H28 180°; C8-C9-C10-O11 2°; C9-C10-O12-C13 -177°; C10-O12-C13-C14 -101°	0.28
4	C1-C2-C4-C5 -178°; C5-C6-O7-H28 180°; C8-C9-C10-O11 -176°; C9-C10-O12-C13 -178°; C10-O12-C13-C14 -102°	0.46
5	C1-C2-C4-C5 -2°; C5-C6-O7-H28 -180°; C8-C9-C10-O11 -2°; C9-C10-O12-C13 179°; C10-O12-C13-C14 84°	0.53

O=C(OO)[C@H]1CCC[C@H](c2ccccc2)C1:

conformer	shape	energy above the lowest (kcal/mol)
1	O1-C2-O3-O4 0°; C2-O3-O4-H17 0°; O1-C2-C5-C6 20°; C8-C9-C10-C11 124°; C2 on C5 axial; C10 on C9 equatorial; hydrogen bond O4-H···O1 1.82 Å	0.00
2	O1-C2-O3-O4 -1°; C2-O3-O4-H17 2°; O1-C2-C5-C6 -44°; C8-C9-C10-C11 -65°; hydrogen bond O4-H···O1 1.83 Å	4.85
3	O1-C2-O3-O4 1°; C2-O3-O4-H17 -1°; O1-C2-C5-C6 -72°; C8-C9-C10-C11 -51°; hydrogen bond O4-H···O1 1.83 Å	5.04
4	O1-C2-O3-O4 2°; C2-O3-O4-H17 -2°; O1-C2-C5-C6 -95°; C8-C9-C10-C11 119°; hydrogen bond O4-H···O1 1.84 Å	5.06

O=C(OO)[C@H]1CCC[C@@H](c2ccccc2)C1:

conformer	shape	energy above the lowest (kcal/mol)
1	O1-C2-O3-O4 0°; C2-O3-O4-H17 0°; O1-C2-C5-C6 -59°; C8-C9-C10-C11 62°; C2 on C5 equatorial; C10 on C9 equatorial; hydrogen bond O4-H···O1 1.84 Å	0.00
2	O1-C2-O3-O4 0°; C2-O3-O4-H17 0°; O1-C2-C5-C6 -66°; C8-C9-C10-C11 65°; C2 on C5 equatorial; C10 on C9 equatorial; hydrogen bond O4-H···O1 1.84 Å	0.01

C=C/C=C(\C(=O)C(F)(F)F)C(C)(C)C:

conformer	shape	energy above the lowest (kcal/mol)
1	C1-C2-C3-C4 179°; C3-C4-C5-O6 107°; C4-C5-C7-F8 -123°; C3-C4-C11-C12 9°	0.00
2	C1-C2-C3-C4 44°; C3-C4-C5-O6 -119°; C4-C5-C7-F8 108°; C3-C4-C11-C12 -11°	1.70
3	C1-C2-C3-C4 -60°; C3-C4-C5-O6 -87°; C4-C5-C7-F8 -5°; C3-C4-C11-C12 -11°	4.55

O=C(O)/C=C\[C@H](O)CF:

conformer	shape	energy above the lowest (kcal/mol)
1	O1-C2-O3-H10 0°; O1-C2-C4-C5 -9°; C4-C5-C6-O7 -159°; C5-C6-O7-H14 -173°; C5-C6-C8-F9 174°	0.00
2	O1-C2-O3-H10 0°; O1-C2-C4-C5 8°; C4-C5-C6-O7 -61°; C5-C6-O7-H14 71°; C5-C6-C8-F9 -57°; hydrogen bond O7-H···O1 1.90 Å	0.13
3	O1-C2-O3-H10 0°; O1-C2-C4-C5 12°; C4-C5-C6-O7 -69°; C5-C6-O7-H14 75°; C5-C6-C8-F9 -169°; hydrogen bond O7-H···O1 2.00 Å	1.70
4	O1-C2-O3-H10 0°; O1-C2-C4-C5 0°; C4-C5-C6-O7 34°; C5-C6-O7-H14 -51°; C5-C6-C8-F9 61°; hydrogen bond O7-H···O1 1.76 Å	1.90
5	O1-C2-O3-H10 0°; O1-C2-C4-C5 -11°; C4-C5-C6-O7 -149°; C5-C6-O7-H14 66°; C5-C6-C8-F9 50°	2.34